# Geometry and vibrations, calculated (gas phase, Å, at the energy minimum)

## CC(C)[C@H]1CS[C@H]2CC[C@@H]([C@@H](C=O)c3cnnnc3[N+](=O)[O-])[C@H]2C1, C16H22N4O3S

Frequencies (harmonic, cm-1): 19, 23, 37, 42, 47, 52, 70, 88, 117, 130, 134, 149, 173, 178, 187, 233, 235, 250, 263, 270, 296, 310, 330, 349, 361, 366, 384, 413, 429, 455, 481, 503, 546, 585, 610, 626, 670, 705, 748, 760, 769, 788, 816, 822, 841, 863, 870, 875, 887, 892, 925, 936, 945, 962, 962, 971, 980, 995, 1005, 1019, 1028, 1039, 1077, 1082, 1101, 1120, 1127, 1133, 1152, 1166, 1178, 1194, 1214, 1237, 1239, 1244, 1250, 1278, 1280, 1285, 1296, 1312, 1327, 1331, 1337, 1347, 1352, 1362, 1363, 1380, 1386, 1400, 1408, 1409, 1412, 1416, 1424, 1427, 1470, 1489, 1493, 1498, 1507, 1514, 1517, 1518, 1557, 1604, 1624, 1778, 2957, 3006, 3014, 3018, 3023, 3030, 3035, 3043, 3044, 3046, 3053, 3072, 3074, 3091, 3098, 3099, 3102, 3108, 3111, 3115, 3126, 3219
Zero-point energy: 10.223 eV
Entropy at 298.15 K (vibrations below 60 cm^-1 counted as 60): 670.8 J/(mol K)
Rotational constants (GHz): 0.360, 0.138, 0.125

46
CC(C)[C@H]1CS[C@H]2CC[C@@H]([C@@H](C=O)c3cnnnc3[N+](=O)[O-])[C@H]2C1
N -3.9741 1.7015 -4.0893
H 4.9658 -0.5258 0.5514
S -0.4233 -1.6245 3.3876
C 3.1727 1.1907 1.7532
H -2.8279 0.3359 2.4403
O 0.2845 2.2281 -3.2364
H 1.8524 -2.0271 1.6935
H 2.7049 1.6112 0.8620
H -2.1282 -1.8458 1.8350
C 1.7419 -0.9415 1.7918
C -1.8886 0.2963 1.8942
N -4.1407 0.4522 -3.6973
H 3.9074 -1.9335 0.4521
C 1.0959 -0.6786 3.1473
H -0.3071 -2.2590 0.3439
H 1.7551 -0.9930 3.9570
C -2.0466 0.6566 0.4004
H 1.3456 -0.5548 -0.2850
H -3.0801 0.8682 0.1311
C 3.9248 -0.8445 0.5046
O -1.0623 -2.1290 -3.2130
H 0.6312 0.6127 0.8057
H -1.2033 0.9852 2.3863
C -0.4318 -1.4678 -2.4276
H 4.1999 1.5533 1.7812
N -2.8845 2.3739 -3.7610
H -3.4182 -1.1758 -2.6936
C 0.8245 -0.4561 0.6697
H 3.6814 -0.6939 2.6114
H -1.4666 1.5483 0.1543
C -1.9516 1.7610 -3.0570
N -0.7792 2.6012 -2.7617
C 3.1560 -0.3353 1.7201
H -2.3214 -1.2783 -0.5204
H -0.1086 0.4741 -1.6380
C -2.0085 0.4598 -2.6007
H 0.5751 -1.7797 -2.1041
C -1.3082 -1.1270 1.8997
C -0.9535 -0.2021 -1.7678
H 2.6588 1.5899 2.6270
C -1.5046 -0.5640 -0.3741
H 0.8906 0.3847 3.2825
C -0.5026 -1.2141 0.5966
C -3.1987 -0.1564 -2.9731
O -0.9582 3.5742 -2.0550
H 3.5098 -0.4519 -0.4248

## O=C(CC1CCC1)OCC(F)F, C8H12F2O2

Frequencies (harmonic, cm-1): 22, 42, 54, 76, 98, 125, 177, 246, 276, 307, 352, 408, 474, 498, 580, 596, 648, 710, 777, 799, 886, 891, 917, 934, 938, 969, 988, 1056, 1075, 1123, 1130, 1148, 1160, 1162, 1200, 1211, 1229, 1259, 1260, 1271, 1281, 1298, 1312, 1352, 1371, 1410, 1423, 1458, 1462, 1482, 1484, 1492, 1519, 1796, 3042, 3049, 3052, 3070, 3071, 3088, 3096, 3115, 3127, 3132, 3138, 3167
Zero-point energy: 5.354 eV
Entropy at 298.15 K (vibrations below 60 cm^-1 counted as 60): 464.5 J/(mol K)
Rotational constants (GHz): 2.429, 0.351, 0.344

24
O=C(CC1CCC1)OCC(F)F
H 0.0515 -2.5146 -3.1906
C 0.4732 0.8565 0.4756
H -1.0126 -0.3002 -3.6974
C -0.7670 -2.2361 -2.5292
H 0.6647 -2.3347 -0.7627
C -0.2467 -1.8657 -1.1228
F 1.7948 1.2973 4.4745
O 1.5124 0.2574 0.5774
C 0.8986 0.9815 3.5049
C -1.1587 -0.7539 -2.7195
H 0.6952 2.9956 2.8608
H -1.5052 0.5264 -0.1875
H -1.0315 -1.9811 -0.3729
H -2.1842 -0.5761 -2.3929
H 1.1051 -0.0244 3.1485
H 2.0027 2.0783 2.0538
H 0.8293 -0.2140 -2.0189
O 0.0640 1.7784 1.3774
C -0.5260 0.7062 -0.6365
H -1.5536 -2.9828 -2.6023
C -0.1590 -0.3990 -1.5973
H -0.5970 1.6709 -1.1448
F -0.3343 0.9938 4.0693
C 0.9845 2.0403 2.4331

## CS(=O)(=O)/C=C(/Br)c1nnon1, C4H4BrN3O3S

Frequencies (harmonic, cm-1): 41, 73, 91, 100, 140, 186, 199, 218, 273, 320, 331, 360, 501, 516, 565, 616, 664, 690, 740, 752, 797, 849, 904, 954, 985, 987, 1051, 1091, 1178, 1228, 1323, 1355, 1390, 1456, 1466, 1467, 1547, 1676, 3058, 3163, 3180, 3210
Zero-point energy: 2.585 eV
Entropy at 298.15 K (vibrations below 60 cm^-1 counted as 60): 457.6 J/(mol K)
Rotational constants (GHz): 0.752, 0.498, 0.334

16
CS(=O)(=O)/C=C(/Br)c1nnon1
H -1.5510 -1.1997 -0.5645
C -1.2236 -1.0025 -1.5813
H 2.0580 -0.7087 -1.2348
S -0.0986 0.3526 -1.5597
Br 3.0438 -0.5829 1.5168
C 0.4212 0.4661 1.5882
O -0.5739 1.5602 3.0662
H -0.7313 -1.8625 -2.0267
N -0.8634 -0.0391 1.6716
N -1.4622 0.6169 2.5543
H -2.0569 -0.6801 -2.2030
C 1.2846 -0.2553 -0.6312
O -0.6970 1.4288 -0.8310
N 0.6136 1.4267 2.4395
C 1.4374 -0.0736 0.6806
O 0.3995 0.5532 -2.8849

## CS(=O)(=O)/C=C(\Br)c1nnon1, C4H4BrN3O3S

Frequencies (harmonic, cm-1): 46, 50, 91, 96, 136, 198, 200, 221, 281, 333, 350, 354, 497, 517, 524, 609, 659, 670, 732, 748, 799, 851, 916, 956, 977, 982, 1048, 1097, 1178, 1245, 1324, 1353, 1394, 1458, 1462, 1476, 1549, 1650, 3060, 3165, 3180, 3193
Zero-point energy: 2.580 eV
Entropy at 298.15 K (vibrations below 60 cm^-1 counted as 60): 458.8 J/(mol K)
Rotational constants (GHz): 1.003, 0.416, 0.315

16
CS(=O)(=O)/C=C(\Br)c1nnon1
O -2.8574 0.1273 1.0405
C -2.1400 -1.2093 -1.0637
N 1.7738 2.1876 0.4447
H -0.5626 1.3114 0.7171
C -0.3731 0.2696 0.4927
C 0.8702 -0.1278 0.2048
S -1.8163 -0.7518 0.6076
O 3.8373 1.7669 0.0445
Br 1.3571 -1.8854 -0.2111
H -2.3205 -0.3107 -1.6462
H -3.0366 -1.8251 -1.0252
C 1.9635 0.8397 0.1898
N 3.2133 0.5746 -0.0555
H -1.3015 -1.7821 -1.4491
O -1.4971 -1.9300 1.3499
N 2.8899 2.7450 0.3591

## CN(C)[C@H](O)[C@@H](O)COc1ccccc1, C11H17NO3

Frequencies (harmonic, cm-1): 31, 37, 58, 74, 107, 138, 164, 218, 226, 233, 242, 278, 281, 320, 380, 390, 404, 419, 450, 487, 514, 524, 538, 617, 623, 656, 702, 765, 831, 835, 878, 899, 934, 978, 997, 1009, 1017, 1046, 1066, 1072, 1086, 1096, 1106, 1113, 1123, 1160, 1171, 1191, 1195, 1207, 1260, 1267, 1279, 1292, 1327, 1342, 1348, 1359, 1379, 1408, 1436, 1444, 1466, 1486, 1492, 1493, 1507, 1508, 1514, 1530, 1535, 1638, 1653, 3001, 3010, 3014, 3027, 3046, 3087, 3096, 3097, 3125, 3129, 3184, 3191, 3203, 3212, 3221, 3806, 3821
Zero-point energy: 7.447 eV
Entropy at 298.15 K (vibrations below 60 cm^-1 counted as 60): 518.1 J/(mol K)
Rotational constants (GHz): 1.400, 0.250, 0.227

32
CN(C)[C@H](O)[C@@H](O)COc1ccccc1
H -0.1251 2.0348 4.0879
C 1.0138 -1.8790 -3.0930
O -0.1127 -0.7986 -1.3543
C -1.1516 -0.2059 3.1632
O -2.3932 0.5910 -0.8438
H -0.4417 -0.2802 3.9849
O -3.0928 1.2717 1.6865
C 2.2798 -0.4452 -1.6172
H 4.3695 -0.2949 -2.0493
H 2.3413 0.2192 -0.7695
H -0.6718 3.0732 2.7681
H 0.2408 1.0880 -0.5771
H -2.1662 -0.2289 3.5719
C -1.7244 1.2337 1.2966
C 3.3846 -1.5965 -3.4371
H 0.0621 -2.3125 -3.3648
H -3.6113 1.2615 0.8758
H -1.8617 2.2927 3.8265
N -0.8724 1.0222 2.4277
C 3.4314 -0.7423 -2.3463
C 1.0701 -1.0176 -1.9968
C 2.1660 -2.1642 -3.8062
C -0.1055 0.1021 -0.2546
H 0.5393 -0.2629 0.5455
C -1.5381 0.1827 0.2148
C -0.8941 2.1671 3.3289
H 2.1135 -2.8313 -4.6549
H -1.8572 -0.7956 0.5834
H 4.2824 -1.8205 -3.9941
H -1.0118 -1.0760 2.5255
H -1.4487 2.2007 0.8611
H -2.2143 0.0114 -1.5894

## C[S@](=O)[C@@H]1CC[C@H](CCO)CC1, C9H18O2S

Frequencies (harmonic, cm-1): 27, 45, 57, 134, 160, 172, 188, 210, 257, 288, 295, 319, 351, 361, 371, 413, 447, 465, 537, 611, 698, 756, 775, 799, 860, 891, 915, 924, 946, 953, 963, 1014, 1025, 1039, 1069, 1096, 1103, 1108, 1112, 1135, 1180, 1187, 1207, 1232, 1258, 1286, 1305, 1315, 1322, 1330, 1342, 1369, 1378, 1381, 1390, 1398, 1420, 1455, 1456, 1474, 1480, 1488, 1497, 1499, 1511, 1536, 3010, 3017, 3023, 3024, 3031, 3032, 3035, 3045, 3050, 3064, 3071, 3082, 3085, 3088, 3106, 3152, 3160, 3861
Zero-point energy: 7.223 eV
Entropy at 298.15 K (vibrations below 60 cm^-1 counted as 60): 479.5 J/(mol K)
Rotational constants (GHz): 1.917, 0.372, 0.345

30
C[S@](=O)[C@@H]1CC[C@H](CCO)CC1
H -3.8552 0.0346 1.4917
C -0.1227 1.3438 -0.9740
H 4.3034 -0.0674 -0.4137
H 4.9480 0.2004 1.2263
H 3.8283 1.3926 0.5236
H -2.4396 1.6654 0.3833
C 0.3867 -1.3080 0.1798
H 0.6221 1.3390 1.0609
C 0.9925 1.1349 0.0527
H -1.9378 0.4605 -1.6773
H 2.0202 -0.4887 -0.9572
S 2.7459 -0.6126 1.2923
H -0.0272 -1.2017 1.1874
C -3.2999 -0.2668 0.5995
C 1.5139 -0.2971 -0.0050
H 0.3049 1.2461 -1.9756
H -0.5068 2.3627 -0.8919
O -4.1119 -0.1371 -0.5616
H 0.7924 -2.3161 0.1105
H -4.8881 -0.6873 -0.4525
H -1.4839 0.5430 1.3334
H -2.9904 -1.3073 0.7344
C -0.7002 -1.0815 -0.8671
H -0.2715 -1.2531 -1.8585
H -1.4948 -1.8184 -0.7465
O 3.1476 -2.0365 1.1654
C -1.2672 0.3393 -0.8251
C -2.0927 0.6303 0.4309
H 1.7940 1.8488 -0.1398
C 4.0900 0.3382 0.5737